# Computed electron affinities of radicals (gas phase, 298.15 K, machine-learned potential, ±2 kJ/mol)

{"radical": "CC(C)[C](N)C(=O)OCCO", "anion": "CC(C)[C-](N)C(=O)OCCO", "electron_affinity_kj_per_mol": 139}
{"radical": "C=Cc1cccc(C(=O)N[CH]C(C)=O)c1", "anion": "C=Cc1cccc(C(=O)N[CH-]C(C)=O)c1", "electron_affinity_kj_per_mol": 193}
{"radical": "CC(C)C([NH])C(=O)OCCO", "anion": "CC(C)C([NH-])C(=O)OCCO", "electron_affinity_kj_per_mol": 204}
{"radical": "[CH2]C(=O)c1cc(C(F)(F)F)[nH]n1", "anion": "[CH2-]C(=O)c1cc(C(F)(F)F)[nH]n1", "electron_affinity_kj_per_mol": 207}
{"radical": "CC(C)C(N)C(=O)OCC[O]", "anion": "CC(C)C(N)C(=O)OCC[O-]", "electron_affinity_kj_per_mol": 231}
{"radical": "[CH2]C(=O)CNC(=O)c1cccc(C=C)c1", "anion": "C=Cc1cccc(C(=O)NCC([CH2-])=O)c1", "electron_affinity_kj_per_mol": 239}
{"radical": "[O]CCNC(=O)c1cccc(F)c1", "anion": "O=C(NCC[O-])c1cccc(F)c1", "electron_affinity_kj_per_mol": 268}
{"radical": "C=Cc1cccc(C(=O)[N]CC(C)=O)c1", "anion": "C=Cc1cccc(C(=O)[N-]CC(C)=O)c1", "electron_affinity_kj_per_mol": 324}
{"radical": "O=C([N]CCO)c1cccc(F)c1", "anion": "O=C([N-]CCO)c1cccc(F)c1", "electron_affinity_kj_per_mol": 330}
{"radical": "ClC1=Nc2ccc(Cl)cc2[N]1", "anion": "Clc1ccc2nc(Cl)[n-]c2c1", "electron_affinity_kj_per_mol": 353}
{"radical": "CC(=O)C1=N[N]C(C(F)(F)F)=C1", "anion": "CC(=O)c1cc(C(F)(F)F)[n-]n1", "electron_affinity_kj_per_mol": 409}